# Conformers (calculated, gas phase, atoms numbered as in the SMILES, hydrogens last, ±0.1 kcal/mol)

## C[C@@H]([C@@H]1CCOc2nn[nH]c2CC1)[C@H]1CCc2cccnc21

| conformer | shape | energy above the lowest (kcal/mol) |
| --- | --- | --- |
| 1 | C1-C2-C3-C4 57°; C1-C2-C14-C15 75° | 0.00 |
| 2 | C1-C2-C3-C4 45°; C1-C2-C14-C15 168° | 0.61 |
| 3 | C1-C2-C3-C4 60°; C1-C2-C14-C15 52° | 0.69 |
| 4 | C1-C2-C3-C4 -68°; C1-C2-C14-C15 -59° | 1.32 |
| 5 | C1-C2-C3-C4 -47°; C1-C2-C14-C15 -51° | 1.38 |

## C[C@@H]([C@H]1CCOc2nn[nH]c2CC1)[C@@H]1CCc2cccnc21

| conformer | shape | energy above the lowest (kcal/mol) |
| --- | --- | --- |
| 1 | C1-C2-C3-C4 173°; C1-C2-C14-C15 53° | 0.00 |
| 2 | C1-C2-C3-C4 -169°; C1-C2-C14-C15 73° | 0.52 |
| 3 | C1-C2-C3-C4 -66°; C1-C2-C14-C15 -172° | 0.56 |
| 4 | C1-C2-C3-C4 -63°; C1-C2-C14-C15 161° | 0.66 |
| 5 | C1-C2-C3-C4 -64°; C1-C2-C14-C15 -174° | 1.17 |

## C[C@@H]([C@H]1CCOc2nn[nH]c2CC1)[C@H]1CCc2cccnc21

| conformer | shape | energy above the lowest (kcal/mol) |
| --- | --- | --- |
| 1 | C1-C2-C3-C4 -66°; C1-C2-C14-C15 59° | 0.00 |
| 2 | C1-C2-C3-C4 178°; C1-C2-C14-C15 -62° | 0.17 |
| 3 | C1-C2-C3-C4 -61°; C1-C2-C14-C15 51° | 0.30 |
| 4 | C1-C2-C3-C4 72°; C1-C2-C14-C15 -44° | 1.61 |
| 5 | C1-C2-C3-C4 -77°; C1-C2-C14-C15 163° | 2.36 |

## C[C@@H]([C@@H]1CCSC1)[C@@]1(/C=N/O)CCCN1

| conformer | shape | energy above the lowest (kcal/mol) |
| --- | --- | --- |
| 1 | C1-C2-C3-C4 39°; C1-C2-C8-C9 51°; C2-C8-C9-N10 -130°; C9-N10-O11-H28 -179°; hydrogen bond N15-H···N10 2.14 Å | 0.00 |
| 2 | C1-C2-C3-C4 38°; C1-C2-C8-C9 -73°; C2-C8-C9-N10 99°; C9-N10-O11-H28 -179° | 0.49 |
| 3 | C1-C2-C3-C4 41°; C1-C2-C8-C9 165°; C2-C8-C9-N10 115°; C9-N10-O11-H28 -180° | 1.32 |
| 4 | C1-C2-C3-C4 -57°; C1-C2-C8-C9 156°; C2-C8-C9-N10 127°; C9-N10-O11-H28 179° | 1.86 |
| 5 | C1-C2-C3-C4 49°; C1-C2-C8-C9 -64°; C2-C8-C9-N10 -125°; C9-N10-O11-H28 -180°; hydrogen bond N15-H···N10 2.16 Å | 1.90 |

## C[C@@H]([C@@H]1CCSC1)[C@]1(/C=N\O)CCCN1

| conformer | shape | energy above the lowest (kcal/mol) |
| --- | --- | --- |
| 1 | C1-C2-C3-C4 39°; C1-C2-C8-C9 -65°; C2-C8-C9-N10 94°; C9-N10-O11-H28 9°; hydrogen bond O11-H···N15 1.76 Å | 0.00 |
| 2 | C1-C2-C3-C4 31°; C1-C2-C8-C9 48°; C2-C8-C9-N10 71°; C9-N10-O11-H28 180°; hydrogen bond N15-H···O11 2.15 Å | 0.87 |
| 3 | C1-C2-C3-C4 39°; C1-C2-C8-C9 -70°; C2-C8-C9-N10 94°; C9-N10-O11-H28 179°; hydrogen bond N15-H···O11 2.12 Å | 0.93 |
| 4 | C1-C2-C3-C4 68°; C1-C2-C8-C9 -172°; C2-C8-C9-N10 122°; C9-N10-O11-H28 3°; hydrogen bond O11-H···N15 1.73 Å | 1.62 |
| 5 | C1-C2-C3-C4 63°; C1-C2-C8-C9 75°; C2-C8-C9-N10 72°; C9-N10-O11-H28 180°; hydrogen bond N15-H···O11 2.16 Å | 1.76 |

## C[C@@H]([C@H]1CCSC1)[C@@]1(/C=N/O)CCCN1

| conformer | shape | energy above the lowest (kcal/mol) |
| --- | --- | --- |
| 1 | C1-C2-C3-C4 -58°; C1-C2-C8-C9 -52°; C2-C8-C9-N10 -120°; C9-N10-O11-H28 180° | 0.00 |
| 2 | C1-C2-C3-C4 -175°; C1-C2-C8-C9 -75°; C2-C8-C9-N10 106°; C9-N10-O11-H28 -179° | 0.24 |
| 3 | C1-C2-C3-C4 -80°; C1-C2-C8-C9 -74°; C2-C8-C9-N10 97°; C9-N10-O11-H28 -179° | 0.57 |
| 4 | C1-C2-C3-C4 -178°; C1-C2-C8-C9 160°; C2-C8-C9-N10 137°; C9-N10-O11-H28 179° | 0.96 |
| 5 | C1-C2-C3-C4 -76°; C1-C2-C8-C9 164°; C2-C8-C9-N10 116°; C9-N10-O11-H28 -180° | 1.09 |